Bond dissociation enthalpies, calculated (gas phase, 298.15 K, ±2 kJ/mol)

**O=[N+]([O-])c1cccnc1-c1ccccc1**

bond	radicals formed	bond dissociation enthalpy (kJ/mol)
C-N	O=[N+][O-] + [c]1cccnc1-c1ccccc1	275
C-H	O=[N+]([O-])c1cc[c]nc1-c1ccccc1 + [H] (hydrogen atom)	451
C-C	O=[N+]([O-])c1[c]nccc1 + [c]1ccccc1 (phenyl radical)	467
C-H	O=[N+]([O-])c1cccnc1-c1c[c]ccc1 + [H] (hydrogen atom)	472
C-H	O=[N+]([O-])c1cccnc1-c1cc[c]cc1 + [H] (hydrogen atom)	473
C-H	O=[N+]([O-])c1cccnc1-c1[c]cccc1 + [H] (hydrogen atom)	478
C-H	O=[N+]([O-])c1c[c]cnc1-c1ccccc1 + [H] (hydrogen atom)	478
C-H	O=[N+]([O-])c1[c]ccnc1-c1ccccc1 + [H] (hydrogen atom)	480

**O=[N+]([O-])c1cccnc1Br**

bond	radicals formed	bond dissociation enthalpy (kJ/mol)
C-N	O=[N+][O-] + Brc1[c]cccn1	277
C-Br	O=[N+]([O-])c1[c]nccc1 + [Br] (bromine atom)	304
C-H	O=[N+]([O-])c1cc[c]nc1Br + [H] (hydrogen atom)	456
C-H	O=[N+]([O-])c1c[c]cnc1Br + [H] (hydrogen atom)	480
C-H	O=[N+]([O-])c1[c]ccnc1Br + [H] (hydrogen atom)	482

**O=[N+]([O-])c1cccnc1O**

bond	radicals formed	bond dissociation enthalpy (kJ/mol)
C-N	O=[N+][O-] + Oc1[c]cccn1	303
O-H	[O]c1ncccc1[N+](=O)[O-] + [H] (hydrogen atom)	431
C-H	O=[N+]([O-])c1cc[c]nc1O + [H] (hydrogen atom)	451
C-H	O=[N+]([O-])c1[c]ccnc1O + [H] (hydrogen atom)	481
C-H	O=[N+]([O-])c1c[c]cnc1O + [H] (hydrogen atom)	483
C-O	O=[N+]([O-])c1[c]nccc1 + [OH] (hydroxyl radical)	486

**O=[N+]([O-])c1cccnc1OS(=O)(=O)O**

bond	radicals formed	bond dissociation enthalpy (kJ/mol)
C-N	O=[N+][O-] + O=S(=O)(O)Oc1[c]cccn1	277
O-S	[O]c1ncccc1[N+](=O)[O-] + O=[S](=O)O	290
O-S	O=[N+]([O-])c1cccnc1O[S](=O)=O + [OH] (hydroxyl radical)	400
C-O	O=[N+]([O-])c1[c]nccc1 + [O]S(=O)(=O)O	415
C-H	O=[N+]([O-])c1cc[c]nc1OS(=O)(=O)O + [H] (hydrogen atom)	464
O-H	[O]S(=O)(=O)Oc1ncccc1[N+](=O)[O-] + [H] (hydrogen atom)	479
C-H	O=[N+]([O-])c1[c]ccnc1OS(=O)(=O)O + [H] (hydrogen atom)	486
C-H	O=[N+]([O-])c1c[c]cnc1OS(=O)(=O)O + [H] (hydrogen atom)	486